# Acidities of C#CCC(N)CO, calculated (gas phase, 298.15 K, machine-learned potential, ±0.019 eV)

ion formed: atom, deprotonation enthalpy (eV)
C#CCC(N)C[O-]: O, 16.018
[C-]#CCC(N)CO: C, 16.051
C#CCC([NH-])CO: N, 16.418